Effects of one substituent, calculated (gas phase, 298.15 K, machine-learned potential, ±0.02 eV):

Bond dissociation enthalpy:

substituent	molecule	product	bond dissociation enthalpy (eV)
tert-butyl	CC(C)(C)CCO	CC(C)(C)CC[O] + [H]	4.525
isopropyl	CC(C)CCO	CC(C)CC[O] + [H]	4.535
H	ethanol (CCO)	CC[O] + [H]	4.545
propargyl	C#CCCCO	C#CCCC[O] + [H]	4.551
trimethylsilyl	C[Si](C)(C)CCO	C[Si](C)(C)CC[O] + [H]	4.557
cyclopropyl	(2-hydroxyethyl)cyclopropane (OCCC1CC1)	[O]CCC1CC1 + [H]	4.564
dimethylphosphino	CP(C)CCO	CP(C)CC[O] + [H]	4.582
4-methylphenyl	Cc1ccc(CCO)cc1	Cc1ccc(CC[O])cc1 + [H]	4.591
4-methoxyphenyl	COc1ccc(CCO)cc1	COc1ccc(CC[O])cc1 + [H]	4.596
vinyl	C=CCCO	C=CCC[O] + [H]	4.600
mercapto	OCCS	[O]CCS + [H]	4.614
cyano	N#CCCO	N#CCC[O] + [H]	4.615
bromo	OCCBr	[O]CCBr + [H]	4.624
chloro	OCCCl	[O]CCCl + [H]	4.627
acetoxy	CC(=O)OCCO	CC(=O)OCC[O] + [H]	4.628
methoxy	COCCO	COCC[O] + [H]	4.635
phenoxy	OCCOc1ccccc1	[O]CCOc1ccccc1 + [H]	4.639
carbamoyl	NC(=O)CCO	NC(=O)CC[O] + [H]	4.652
methylsulfinyl	CS(=O)CCO	CS(=O)CC[O] + [H]	4.665
carboxy	O=C(O)CCO	[O]CCC(=O)O + [H]	4.670

Deprotonation enthalpy:

substituent	molecule	product	deprotonation enthalpy (eV)
nitro	CC(C)(C)COC(=O)NC[N+](=O)[O-]	CC(C)(C)COC(=O)N[CH-][N+](=O)[O-]	15.049
formyl	CC(C)(C)COC(=O)NCC=O	CC(C)(C)COC(=O)N[CH-]C=O	15.229
acetyl	CC(=O)CNC(=O)OCC(C)(C)C	CC(=O)[CH-]NC(=O)OCC(C)(C)C	15.361
carboxy	CC(C)(C)COC(=O)NCC(=O)O	CC(C)(C)COC(=O)N[CH-]C(=O)O	15.509
cyano	CC(C)(C)COC(=O)NCC#N	CC(C)(C)COC(=O)N[CH-]C#N	15.642
methylsulfonyl	CC(C)(C)COC(=O)NCS(C)(=O)=O	CC(C)(C)COC(=O)N[CH-]S(C)(=O)=O	15.644
methoxycarbonyl	COC(=O)CNC(=O)OCC(C)(C)C	COC(=O)[CH-]NC(=O)OCC(C)(C)C	15.666
carbamoyl	CC(C)(C)COC(=O)NCC(N)=O	CC(C)(C)COC(=O)N[CH-]C(N)=O	15.816

Proton affinity:

substituent	molecule	product	proton affinity (eV)
carboxy	O=C(O)c1ccc(Br)nn1	O=C(O)c1ccc(Br)[nH+]n1	9.017
formyl	O=Cc1ccc(Br)nn1	O=Cc1ccc(Br)[nH+]n1	9.051
chloro	Clc1ccc(Br)nn1	Clc1ccc(Br)[nH+]n1	9.115
bromo	Brc1ccc(Br)nn1	Brc1ccc(Br)[nH+]n1	9.143
acetyl	CC(=O)c1ccc(Br)nn1	CC(=O)c1ccc(Br)[nH+]n1	9.176
hydroxy	Oc1ccc(Br)nn1	Oc1ccc(Br)[nH+]n1	9.293
ethynyl	C#Cc1ccc(Br)nn1	C#Cc1ccc(Br)[nH+]n1	9.294
H	Brc1cccnn1	Brc1cccn[nH+]1	9.297
acetamido	CC(=O)Nc1ccc(Br)nn1	CC(=O)Nc1ccc(Br)[nH+]n1	9.467
methyl	Cc1ccc(Br)nn1	Cc1ccc(Br)[nH+]n1	9.473
methoxy	COc1ccc(Br)nn1	COc1ccc(Br)[nH+]n1	9.475
methylthio	CSc1ccc(Br)nn1	CSc1ccc(Br)[nH+]n1	9.487
ethyl	CCc1ccc(Br)nn1	CCc1ccc(Br)[nH+]n1	9.509
isopropyl	CC(C)c1ccc(Br)nn1	CC(C)c1ccc(Br)[nH+]n1	9.548
aminomethyl	NCc1ccc(Br)nn1	NCc1ccc(Br)[nH+]n1	9.555
cyclopropyl	Brc1ccc(C2CC2)nn1	Brc1ccc(C2CC2)n[nH+]1	9.555
phenyl	Brc1ccc(-c2ccccc2)nn1	Brc1ccc(-c2ccccc2)n[nH+]1	9.556
benzyl	Brc1ccc(Cc2ccccc2)nn1	Brc1ccc(Cc2ccccc2)n[nH+]1	9.565
amino	Nc1ccc(Br)nn1	Nc1ccc(Br)[nH+]n1	9.637
dimethylamino	CN(C)c1ccc(Br)nn1	CN(C)c1ccc(Br)[nH+]n1	9.854